Geometry, calculated (isolated molecules, Å, at the energy minimum)

O=C=C(CC(=O)O)B(O)O, C4H5BO5:

Rotational constants (GHz): 1.688, 1.051, 0.696

15
O=C=C(CC(=O)O)B(O)O
O -1.4186 2.6826 1.2182
C -0.8881 1.6977 0.9293
C -0.2599 0.5801 0.6058
C -1.0881 -0.6677 0.3441
C -1.1407 -0.9952 -1.1255
O -2.0597 -0.7962 -1.8678
O 0.0261 -1.5527 -1.5487
B 1.2884 0.6520 0.5870
O 2.0686 -0.3516 0.0999
O 1.8810 1.7683 1.0992
H -0.6487 -1.5121 0.8752
H -2.1125 -0.5427 0.6822
H -0.0595 -1.6926 -2.5003
H 1.5775 -1.0098 -0.3996
H 2.8344 1.7399 1.0009

O=C=C(CC(=O)O)C(F)(F)F, C5H3F3O3:

Rotational constants (GHz): 1.426, 0.902, 0.676

14
O=C=C(CC(=O)O)C(F)(F)F
O -0.2680 -3.0003 -0.6519
C 0.0488 -1.8955 -0.5374
C 0.3872 -0.6249 -0.4302
C -0.5539 0.4870 -0.8008
C -1.2360 1.1548 0.3749
O -1.3996 2.3390 0.4786
O -1.6867 0.2605 1.2723
C 1.7187 -0.3016 0.1398
F 1.6120 0.4495 1.2450
F 2.4689 0.4040 -0.7170
F 2.4002 -1.4050 0.4603
H -1.3423 0.1046 -1.4494
H -0.0253 1.2610 -1.3524
H -2.1241 0.7670 1.9682